Computed positions (Å), relaxed molecules. Atoms in no particular order

28
C10H14N2OS
H 1.32 -2.16 -1.73
H 0.08 -4.26 0.28
C 0.38 -2.65 -1.98
H -1.55 -3.01 -1.10
H 1.44 2.14 3.12
H 2.37 4.22 -0.51
H -0.02 -2.20 -2.89
C -0.61 -2.54 -0.83
H -2.96 1.08 0.13
O -1.15 1.46 -0.59
N -0.89 -1.13 -0.60
H -0.49 1.06 2.01
H 2.88 3.72 1.87
C 0.68 2.92 -0.58
C -2.01 -0.67 -0.05
H -0.20 -0.45 -0.88
H 0.59 -3.70 -2.19
H 0.44 3.13 -1.62
C 2.04 3.25 1.38
S -3.32 -1.57 0.42
C 1.23 2.36 2.08
C -0.12 2.03 0.14
C 1.75 3.53 0.05
C -0.08 -3.19 0.44
C 0.14 1.74 1.47
H -0.79 -3.07 1.25
N -2.03 0.69 0.21
H 0.87 -2.74 0.73

Bonds of each atom but hydrogen, with their lengths:
C3: H1 1.09, H7 1.09, C8 1.52, H17 1.09
C8: C3 1.52, H4 1.09, N11 1.46, C24 1.52
O10: C22 1.39, N27 1.42
N11: C8 1.46, C15 1.33, H16 1.01
C14: H18 1.09, C22 1.40, C23 1.38
C15: N11 1.33, S20 1.66, N27 1.38
C19: H13 1.08, C21 1.39, C23 1.39
S20: C15 1.66
C21: H5 1.08, C19 1.39, C25 1.39
C22: O10 1.39, C14 1.40, C25 1.39
C23: H6 1.08, C14 1.38, C19 1.39
C24: H2 1.09, C8 1.52, H26 1.08, H28 1.09
C25: H12 1.07, C21 1.39, C22 1.39
N27: H9 1.01, O10 1.42, C15 1.38

Double bond: C15=S20
Aromatic bonds: C14:C22, C14:C23, C19:C21, C19:C23, C21:C25, C22:C25

SMILES: CC(C)NC(=S)NOc1ccccc1

Atoms in the order of the SMILES: C24, C8, C3, N11, C15, S20, N27, O10, C22, C25, C21, C19, C23, C14

16
C4H6FNO3S
C -0.89 0.08 0.21
H -1.68 -0.40 0.79
H -1.18 1.11 0.00
F 0.33 -0.03 -1.79
N -2.87 -0.53 -2.52
O 0.04 0.58 2.57
C -0.66 -0.70 -1.09
O -0.33 -2.00 -0.92
H 0.31 -2.05 -0.18
H 1.17 2.24 0.65
H 2.48 1.26 1.33
C -1.89 -0.63 -1.92
C 1.64 1.26 0.65
H 1.94 0.95 -0.35
S 0.51 0.09 1.32
O 1.11 -1.21 1.24

Bonds of each atom but hydrogen, with their lengths:
C1: H2 1.09, H3 1.09, C7 1.53, S15 1.79
F4: C7 1.39
N5: C12 1.15
O6: S15 1.42
C7: C1 1.53, F4 1.39, O8 1.35, C12 1.49
O8: C7 1.35, H9 0.98
C12: N5 1.15, C7 1.49
C13: H10 1.09, H11 1.08, H14 1.09, S15 1.76
S15: C1 1.79, O6 1.42, C13 1.76, O16 1.43
O16: S15 1.43

Double bonds: O6=S15, S15=O16
Triple bond: N5#C12

SMILES: CS(=O)(=O)C[C@](O)(F)C#N

Atoms in the order of the SMILES: C13, S15, O6, O16, C1, C7, O8, F4, C12, N5